Conformers (calculated, gas phase, atoms numbered as in the SMILES, hydrogens last, machine-learned potential, ±0.1 kcal/mol):

CC(C)[C@H](CBr)C(=O)O

conformer: shape | ΔE (kcal/mol)
1: C1-C2-C4-C5 -61°; C2-C4-C5-Br6 178°; C2-C4-C7-O8 67°; C4-C7-O9-H20 180° | 0.00
2: C1-C2-C4-C5 -177°; C2-C4-C5-Br6 168°; C2-C4-C7-O8 81°; C4-C7-O9-H20 179° | 0.16
3: C1-C2-C4-C5 61°; C2-C4-C5-Br6 170°; C2-C4-C7-O8 -90°; C4-C7-O9-H20 180° | 1.06
4: C1-C2-C4-C5 64°; C2-C4-C5-Br6 65°; C2-C4-C7-O8 -84°; C4-C7-O9-H20 -179° | 1.12
5: C1-C2-C4-C5 -72°; C2-C4-C5-Br6 170°; C2-C4-C7-O8 -82°; C4-C7-O9-H20 -180° | 1.41

CC(C)[C@H](CCC(=O)O)C(=O)O

1: C1-C2-C4-C5 -58°; C2-C4-C5-C6 -176°; C4-C5-C6-C7 -174°; C5-C6-C7-O8 3°; C6-C7-O9-H25 -180° | 0.00
2: C1-C2-C4-C5 53°; C2-C4-C5-C6 54°; C4-C5-C6-C7 64°; C5-C6-C7-O8 14°; C6-C7-O9-H25 -178° | 0.71
3: C1-C2-C4-C5 54°; C2-C4-C5-C6 56°; C4-C5-C6-C7 55°; C5-C6-C7-O8 -109°; C6-C7-O9-H25 -178° | 1.01
4: C1-C2-C4-C5 -70°; C2-C4-C5-C6 171°; C4-C5-C6-C7 -178°; C5-C6-C7-O8 2°; C6-C7-O9-H25 -180° | 1.28
5: C1-C2-C4-C5 60°; C2-C4-C5-C6 172°; C4-C5-C6-C7 -174°; C5-C6-C7-O8 120°; C6-C7-O9-H25 180° | 1.29

CC(C)[C@H](CCl)C(=O)O

1: C1-C2-C4-C5 -61°; C2-C4-C5-Cl6 179°; C2-C4-C7-O8 66°; C4-C7-O9-H20 -180° | 0.00
2: C1-C2-C4-C5 178°; C2-C4-C5-Cl6 58°; C2-C4-C7-O8 83°; C4-C7-O9-H20 178° | 0.26
3: C1-C2-C4-C5 61°; C2-C4-C5-Cl6 170°; C2-C4-C7-O8 -90°; C4-C7-O9-H20 -180° | 1.07
4: C1-C2-C4-C5 -173°; C2-C4-C5-Cl6 62°; C2-C4-C7-O8 -87°; C4-C7-O9-H20 -179° | 1.11
5: C1-C2-C4-C5 -48°; C2-C4-C5-Cl6 -59°; C2-C4-C7-O8 -159°; C4-C7-O9-H20 177° | 1.17

CC(C)[C@H](Cc1ccc(N)cc1)C(=O)O

1: C1-C2-C4-C5 -60°; C2-C4-C5-C6 -178°; C4-C5-C6-C7 -80°; C8-C9-N10-H28 -156°; C2-C4-C13-O14 63° | 0.00
2: C1-C2-C4-C5 54°; C2-C4-C5-C6 167°; C4-C5-C6-C7 100°; C8-C9-N10-H28 -26°; C2-C4-C13-O14 96° | 0.41
3: C1-C2-C4-C5 52°; C2-C4-C5-C6 168°; C4-C5-C6-C7 -82°; C8-C9-N10-H28 157°; C2-C4-C13-O14 93° | 0.41
4: C1-C2-C4-C5 61°; C2-C4-C5-C6 61°; C4-C5-C6-C7 71°; C8-C9-N10-H28 156°; C2-C4-C13-O14 82° | 0.82
5: C1-C2-C4-C5 -61°; C2-C4-C5-C6 -175°; C4-C5-C6-C7 -72°; C8-C9-N10-H28 -26°; C2-C4-C13-O14 -114° | 0.95